## Electron affinities of radicals, computed (gas phase, 298.15 K, machine-learned potential, ±0.6 kcal/mol)

radical,anion,electron affinity (kcal/mol)
[S]C1CCCCC1c1ccccc1,[S-]C1CCCCC1c1ccccc1,51.5